A molecule relaxed and distorted, calculated positions (nm). Atoms in the order of the SMILES, hydrogens last

# N[C@H](Cc1ccc(Cl)cc1)[C@@H]1CO1

136.9 kJ/mol higher:
atom,x (nm),y (nm),z (nm)
N1,0.0270,0.1846,-0.0304
C2,-0.0654,0.0902,-0.0913
C3,-0.0042,-0.0501,-0.0910
C4,0.0176,-0.1015,0.0486
C5,0.1416,-0.0894,0.1113
C6,0.1414,-0.1341,0.2327
C7,0.0539,-0.1879,0.3112
Cl8,0.0765,-0.2422,0.4741
C9,-0.0707,-0.2015,0.2514
C10,-0.0878,-0.1580,0.1206
C11,-0.0949,0.1322,-0.2330
C12,0.0015,0.2059,-0.3142
O13,-0.1116,0.2722,-0.2552
H14,-0.0127,0.2776,-0.0348
H15,0.0406,0.1616,0.0671
H16,-0.1617,0.0852,-0.0385
H17,-0.0706,-0.1179,-0.1450
H18,0.0907,-0.0458,-0.1445
H19,0.2243,-0.0458,0.0570
H20,0.2568,-0.1229,0.2903
H21,-0.1524,-0.2456,0.3066
H22,-0.1847,-0.1690,0.0737
H23,-0.1682,0.0706,-0.2841
H24,-0.0028,0.1975,-0.4220
H25,0.0967,0.2323,-0.2705

Relaxed:
atom,x (nm),y (nm),z (nm)
N1,0.0270,0.1846,-0.0304
C2,-0.0654,0.0902,-0.0913
C3,-0.0042,-0.0501,-0.0910
C4,0.0176,-0.1015,0.0486
C5,0.1416,-0.0894,0.1113
C6,0.1606,-0.1322,0.2422
C7,0.0539,-0.1879,0.3112
Cl8,0.0765,-0.2422,0.4741
C9,-0.0707,-0.2015,0.2514
C10,-0.0878,-0.1580,0.1206
C11,-0.0949,0.1322,-0.2330
C12,0.0015,0.2059,-0.3142
O13,-0.1116,0.2722,-0.2552
H14,-0.0127,0.2776,-0.0348
H15,0.0406,0.1616,0.0671
H16,-0.1617,0.0852,-0.0385
H17,-0.0706,-0.1179,-0.1450
H18,0.0907,-0.0458,-0.1445
H19,0.2243,-0.0458,0.0570
H20,0.2568,-0.1229,0.2903
H21,-0.1524,-0.2456,0.3066
H22,-0.1847,-0.1690,0.0737
H23,-0.1682,0.0706,-0.2841
H24,-0.0028,0.1975,-0.4220
H25,0.0967,0.2323,-0.2705